# Proton affinities (calculated, gas phase, 298.15 K, ±2 kJ/mol)

## O=[N+]([O-])c1cnc(O)cn1

{"ion_formed": "O=[N+]([O-])c1cnc(O)c[nH+]1", "atom": "N", "proton_affinity_kj_per_mol": 828.5}
{"ion_formed": "O=[N+]([O-])c1c[nH+]c(O)cn1", "atom": "N", "proton_affinity_kj_per_mol": 809.6}
{"ion_formed": "O=[N+]([O-])c1cnc([OH2+])cn1", "atom": "O", "proton_affinity_kj_per_mol": 649.1}

## O=[N+]([O-])c1cnc([N+](=O)[O-])cn1

{"ion_formed": "O=[N+]([O-])c1c[nH+]c([N+](=O)[O-])cn1", "atom": "N", "proton_affinity_kj_per_mol": 771.5}

## O=[N+]([O-])c1cnccn1

{"ion_formed": "O=[N+]([O-])c1c[nH+]ccn1", "atom": "N", "proton_affinity_kj_per_mol": 821.1}
{"ion_formed": "O=[N+]([O-])c1cncc[nH+]1", "atom": "N", "proton_affinity_kj_per_mol": 819.6}